## Isomers (computed, isolated molecules, 298.15 K)

### C10H12N2O (±2 kJ/mol)

isomer	relative enthalpy (kJ/mol)
CCOc1n[nH]c2ccc(C)cc12	0.0
O/N=C/[C@@H]1CCCc2ccncc21	94.6

### C14H19NO6S (±1.3 kJ/mol)

isomer	relative enthalpy (kJ/mol)
COC(=O)[C@@H]1C[C@](C(C)=O)([C@@H](C(=O)O)[C@@H]2[C@@H]3COCS[C@@H]32)N1	0.0
COC(=O)[C@@H]1C[C@@](C(C)=O)([C@@H](C(=O)O)[C@@H]2[C@@H]3COCS[C@@H]32)N1	3.9

### C10H12F3NO3S (±3 kJ/mol)

isomer	relative enthalpy (kJ/mol)
C=C[C@@]1(C=O)SCC[C@]1(COC(F)(F)F)C(N)=O	0.0
C=C[C@@H]1[C@@H]([N+](=O)[O-])OS[C@H](F)C[C@@]1(C=C)C(F)F	470.6